# Conformers of CN(C)[C@]1(/N=C/c2ccnnc2)C[C@@H](N)C[C@H](C(C)(C)C)C1 (calculated, isolated molecules, atoms numbered as in the SMILES, hydrogens last, ±0.004 eV)

conformer,shape,ΔE (eV)
1,C1-N2-C4-N5 -70°; N2-C4-N5-C6 -27°; N5-C6-C7-C8 -5°; C13-C14-N15-H36 62°; C16-C17-C18-C19 59°; N2 on C4 equatorial; N5 on C4 axial; N15 on C14 axial; C18 on C17 equatorial; hydrogen bond N15-H···N5 2.19 Å,0.000
2,C1-N2-C4-N5 165°; N2-C4-N5-C6 -25°; N5-C6-C7-C8 -2°; C13-C14-N15-H36 -59°; C16-C17-C18-C19 49°,0.113
3,C1-N2-C4-N5 165°; N2-C4-N5-C6 -24°; N5-C6-C7-C8 178°; C13-C14-N15-H36 59°; C16-C17-C18-C19 -73°,0.124
4,C1-N2-C4-N5 70°; N2-C4-N5-C6 28°; N5-C6-C7-C8 4°; C13-C14-N15-H36 61°; C16-C17-C18-C19 -54°,0.155
5,C1-N2-C4-N5 68°; N2-C4-N5-C6 175°; N5-C6-C7-C8 4°; C13-C14-N15-H36 -55°; C16-C17-C18-C19 69°,0.200